A relaxed molecule: computed positions (Å); atoms in the order of the SMILES, hydrogens last

atom x y z
C1 0.077 -2.048 1.541
C2 -1.207 -2.393 0.799
C3 -2.065 -1.167 0.506
N4 -1.376 -0.172 -0.303
C5 -1.108 -0.545 -1.674
C6 -0.871 0.937 0.310
O7 -1.044 1.155 1.502
C8 -0.039 1.897 -0.520
C9 1.358 1.365 -0.743
C10 2.302 1.351 0.423
C11 2.516 2.319 -0.708
H12 -0.142 -1.552 2.485
H13 0.661 -2.944 1.747
H14 0.698 -1.370 0.956
H15 -0.973 -2.915 -0.131
H16 -1.809 -3.084 1.393
H17 -2.350 -0.679 1.433
H18 -2.970 -1.465 -0.028
H19 -2.010 -0.980 -2.106
H20 -0.306 -1.283 -1.749
H21 -0.834 0.320 -2.266
H22 0.016 2.808 0.074
H23 -0.518 2.147 -1.467
H24 1.444 0.538 -1.436
H25 2.988 0.522 0.517
H26 1.923 1.739 1.357
H27 3.343 2.140 -1.379
H28 2.294 3.360 -0.527

Bonds of each atom but hydrogen, with their lengths:
C1: C2 1.523, H12 1.089, H13 1.089, H14 1.090
C2: C1 1.523, C3 1.525, H15 1.092, H16 1.092
C3: C2 1.525, N4 1.456, H17 1.086, H18 1.092
N4: C3 1.456, C5 1.446, C6 1.364
C5: N4 1.446, H19 1.091, H20 1.092, H21 1.083
C6: N4 1.364, O7 1.224, C8 1.517
O7: C6 1.224
C8: C6 1.517, C9 1.511, H22 1.089, H23 1.090
C9: C8 1.511, C10 1.500, C11 1.501, H24 1.082
C10: C9 1.500, C11 1.504, H25 1.080, H26 1.080
C11: C9 1.501, C10 1.504, H27 1.080, H28 1.080

Double bond: C6=O7

SMILES: CCCN(C)C(=O)CC1CC1